Isomers, calculated (gas phase, 298.15 K):

**C12H16N2O2 (±0.7 kcal/mol)**

isomer	relative enthalpy (kcal/mol)
CC(=O)NCNC(=O)CCc1ccccc1	0.0
CN(CCc1ccccc1)C(=O)CC(N)=O	6.0
CN(CC(N)=O)C(=O)CCc1ccccc1	6.8
CC(=O)NCN(C)C(=O)Cc1ccccc1	9.1
CC(=O)NCC(=O)N(C)Cc1ccccc1	11.2
CC(=O)CCN(C)C(=O)Cc1ccncc1	25.4
CN(C)CC(=O)/C=C(\O)c1ccc(N)cc1	34.7
COC(=O)/C=C/N(C)Cc1ccc(N)cc1	34.9
CN(C)CC(=O)C(=O)Cc1ccc(N)cc1	43.9
CC(=O)NCN(C)/C=C\Oc1ccccc1	45.7
CN(C[C@H]1CO1)C(=O)Cc1ccc(N)cc1	49.7
CC(C)(C)C/N=C/c1ccc([N+](=O)[O-])cc1	92.0

**C13H21F3N2O4 (±0.3 kcal/mol)**

isomer	relative enthalpy (kcal/mol)
CN[C@H]1CN[C@H]2[C@@H](CCO)CCO[C@@]2(OC(F)(F)F)[C@@H]1C=O	0.0
CN[C@H]1CN[C@H]2[C@H](CCO)CCO[C@]2(OC(F)(F)F)[C@H]1C=O	3.1
CN[C@H]1CN[C@H]2[C@H](CCO)CCO[C@@]2(OC(F)(F)F)[C@H]1C=O	5.7
CN[C@H]1CN[C@H]2[C@@H](CCO)CCO[C@]2(OC(F)(F)F)[C@H]1C=O	8.2

**C8H4N4O (±0.6 kcal/mol)**

isomer	relative enthalpy (kcal/mol)
c1nnc2cc3ocnc3cc2n1	0.0
C#Cc1ncc2ncc(O)nc2n1	11.6

**C11H9N3 (±0.6 kcal/mol)**

isomer	relative enthalpy (kcal/mol)
N#Cc1c[nH]c(Cc2ccccc2)n1	0.0
N#Cc1nc(Cc2ccccc2)c[nH]1	5.1
N#Cc1cc(Cc2ccccc2)[nH]n1	13.9
N#Cc1cc(Cc2ccccc2)n[nH]1	15.3